**Conformers, calculated (isolated molecules, atoms numbered as in the SMILES, hydrogens last, machine-learned potential, ±0.1 kcal/mol)**

CP(C)C/N=C\C(=O)O

conformer	shape	ΔE (kcal/mol)
1	C1-P2-C4-N5 48°; P2-C4-N5-C6 101°; N5-C6-C7-O8 -7°; C6-C7-O9-H19 180°	0.00
2	C1-P2-C4-N5 49°; P2-C4-N5-C6 102°; N5-C6-C7-O8 -12°; C6-C7-O9-H19 180°	0.01
3	C1-P2-C4-N5 76°; P2-C4-N5-C6 87°; N5-C6-C7-O8 -1°; C6-C7-O9-H19 180°	1.38
4	C1-P2-C4-N5 -175°; P2-C4-N5-C6 109°; N5-C6-C7-O8 -8°; C6-C7-O9-H19 -180°	1.80
5	C1-P2-C4-N5 171°; P2-C4-N5-C6 88°; N5-C6-C7-O8 126°; C6-C7-O9-H19 0°	3.04

CP(C)C/N=C/C(N)=O

conformer	shape	ΔE (kcal/mol)
1	C1-P2-C4-N5 -50°; P2-C4-N5-C6 -108°; N5-C6-C7-N8 0°; C6-C7-N8-H19 3°	0.00
2	C1-P2-C4-N5 171°; P2-C4-N5-C6 107°; N5-C6-C7-N8 0°; C6-C7-N8-H19 179°	1.34

CP(C)C/N=C\C1CC1

conformer	shape	ΔE (kcal/mol)
1	C1-P2-C4-N5 -49°; P2-C4-N5-C6 -102°; N5-C6-C7-C8 -147°	0.00
2	C1-P2-C4-N5 -66°; P2-C4-N5-C6 -84°; N5-C6-C7-C8 -143°	0.85

CP(C)C/N=C\CF

conformer	shape	ΔE (kcal/mol)
1	C1-P2-C4-N5 54°; P2-C4-N5-C6 -110°; N5-C6-C7-F8 -178°	0.00
2	C1-P2-C4-N5 168°; P2-C4-N5-C6 89°; N5-C6-C7-F8 179°	0.31
3	C1-P2-C4-N5 51°; P2-C4-N5-C6 -178°; N5-C6-C7-F8 180°	1.33
4	C1-P2-C4-N5 169°; P2-C4-N5-C6 91°; N5-C6-C7-F8 69°	2.12

CP(C)C/N=C/Cl

conformer	shape	ΔE (kcal/mol)
1	C1-P2-C4-N5 69°; P2-C4-N5-C6 110°	0.00
2	C1-P2-C4-N5 -51°; P2-C4-N5-C6 178°	1.44

CP(C)C/N=C\Cl

conformer	shape	ΔE (kcal/mol)
1	C1-P2-C4-N5 -73°; P2-C4-N5-C6 -94°	0.00
2	C1-P2-C4-N5 -50°; P2-C4-N5-C6 -180°	0.58